Computed isomers (gas phase, 298.15 K)

C6H13NO2S (±1.9 kJ/mol):

isomer: enthalpy above the lowest of these (kJ/mol)
CSN(C(=O)O)C(C)(C)C: 0
CC(=O)[C@H](CN)C[S@](C)=O: 114

C6H12FNO3S (±2 kJ/mol):

CN(CCF)C(=O)CS(C)(=O)=O: 0
CO/C(CCF)=N/CS(C)(=O)=O: 67
CN[C@H]1[C@H](F)[C@H]1S(=O)(=O)COC: 218

C9H12ClN3O3S (±3 kJ/mol):

CN[C@H]1CO[C@H]2OC[C@H](Oc3ncns3)[C@]21Cl: 0
CC(C)[C@H](Cl)COC(=O)/C(=N/O)c1ncns1: 18

C8H17NO2S (±0.9 kJ/mol):

CC[C@H]1CCC[C@@H](S(C)(=O)=O)N1: 0
CC[C@H]1CCC[C@H](S(C)(=O)=O)N1: 10

C13H30N2O2Si (±1.2 kJ/mol):

CC(C)(C)[C@H]1CC[C@H](NO[Si](C)(C)C)[C@@H](CO)N1: 0
CC(C)(C)[C@H]1CC[C@@H](NO[Si](C)(C)C)[C@H](CO)N1: 3
CC(C)(C)[C@H]1CC[C@H](NO[Si](C)(C)C)[C@H](CO)N1: 3
CC(C)(C)[C@H]1CC[C@@H](NO[Si](C)(C)C)[C@@H](CO)N1: 6

C7H18O4SSi (±2 kJ/mol):

C[Si](C)(C)C[C@H](O)[C@@H](O)S(C)(=O)=O: 0
CO[C@](O)(CS(C)(=O)=O)[Si](C)(C)C: 64
C[Si](C)(C)COCOCS(C)(=O)=O: 109

C15H25FN4O (±1.3 kJ/mol):

CO[C@H]1C[C@H]2[C@@H]3CC[C@H](NN)[C@H](C#N)[C@H]3NC[C@@H]2[C@H](F)C1: 0
CO[C@H]1C[C@H]2[C@@H]3CC[C@H](NN)[C@@H](C#N)[C@@H]3NC[C@@H]2[C@H](F)C1: 23
CO[C@H]1C[C@H]2[C@H]3CC[C@@H](NN)[C@H](C#N)[C@@H]3NC[C@H]2[C@H](F)C1: 27
CO[C@H]1C[C@H]2[C@H](CN[C@H]3[C@H](C#N)[C@@H](NN)CC[C@H]23)[C@H](F)C1: 29

C8H14O (±0.8 kJ/mol):

OCC/C=C/CC1CC1: 0
OCC/C=C\CC1CC1: 5